Bond lengths and angles, calculated (gas phase, atoms numbered as in the SMILES, hydrogens last)

C[P@@](C[N+](=O)[O-])c1ccc2ncncc2c1C[C@@]1(F)CCC[C@@H]1S

bond: length (Å)
C1-P2: 1.830
P2-C3: 1.866
C3-N4: 1.482
N4=O5: 1.221
N4-O6: 1.225
P2-C7: 1.836
C7:C8: 1.422
C8:C9: 1.368
C9:C10: 1.409
C10:N11: 1.362
N11:C12: 1.308
C12:N13: 1.359
N13:C14: 1.312
C14:C15: 1.419
C15:C16: 1.427
C16-C17: 1.508
C17-C18: 1.530
C18-F19: 1.409
C18-C20: 1.520
C20-C21: 1.542
C21-C22: 1.545
C22-C23: 1.530
C23-S24: 1.804
C16:C7: 1.389
C23-C18: 1.530
C15:C10: 1.412

angle: value (degrees)
C1-P2-C3: 99.2
C1-P2-C7: 103.1
C3-P2-C7: 101.1
P2-C3-N4: 112.6
C3-N4-O5: 117.2
C3-N4-O6: 117.5
O5-N4-O6: 125.2
P2-C7-C8: 119.9
P2-C7-C16: 120.4
C8-C7-C16: 119.7
C7-C8-C9: 122.1
C8-C9-C10: 119.4
C9-C10-N11: 118.8
C9-C10-C15: 119.4

C[P@@](C[N+](=O)[O-])c1ccc2ncncc2c1C[C@@]1(F)CCC[C@H]1S

bond: length (Å)
C1-P2: 1.833
P2-C3: 1.862
C3-N4: 1.482
N4=O5: 1.221
N4-O6: 1.226
P2-C7: 1.836
C7:C8: 1.424
C8:C9: 1.366
C9:C10: 1.411
C10:N11: 1.362
N11:C12: 1.308
C12:N13: 1.358
N13:C14: 1.313
C14:C15: 1.419
C15:C16: 1.431
C16-C17: 1.508
C17-C18: 1.523
C18-F19: 1.420
C18-C20: 1.520
C20-C21: 1.545
C21-C22: 1.547
C22-C23: 1.531
C23-S24: 1.818
C16:C7: 1.388
C23-C18: 1.533
C15:C10: 1.412

angle: value (degrees)
C1-P2-C3: 100.3
C1-P2-C7: 102.2
C3-P2-C7: 101.7
P2-C3-N4: 113.7
C3-N4-O5: 117.4
C3-N4-O6: 117.6
O5-N4-O6: 124.9
P2-C7-C8: 119.9
P2-C7-C16: 120.4
C8-C7-C16: 119.6
C7-C8-C9: 122.2
C8-C9-C10: 119.3
C9-C10-N11: 118.7
C9-C10-C15: 119.5

C[P@@](C[N+](=O)[O-])c1ccc2ncncc2c1C[C@]1(F)CCC[C@@H]1S

bond: length (Å)
C1-P2: 1.832
P2-C3: 1.868
C3-N4: 1.486
N4=O5: 1.223
N4-O6: 1.222
P2-C7: 1.835
C7:C8: 1.423
C8:C9: 1.365
C9:C10: 1.413
C10:N11: 1.362
N11:C12: 1.309
C12:N13: 1.358
N13:C14: 1.312
C14:C15: 1.419
C15:C16: 1.431
C16-C17: 1.510
C17-C18: 1.522
C18-F19: 1.414
C18-C20: 1.521
C20-C21: 1.545
C21-C22: 1.542
C22-C23: 1.530
C23-S24: 1.816
C16:C7: 1.389
C23-C18: 1.534
C15:C10: 1.411

angle: value (degrees)
C1-P2-C3: 99.4
C1-P2-C7: 102.3
C3-P2-C7: 97.0
P2-C3-N4: 108.2
C3-N4-O5: 117.1
C3-N4-O6: 117.4
O5-N4-O6: 125.4
P2-C7-C8: 119.5
P2-C7-C16: 120.6
C8-C7-C16: 120.0
C7-C8-C9: 122.1
C8-C9-C10: 119.2
C9-C10-N11: 118.4
C9-C10-C15: 119.7

C[P@@](C[N+](=O)[O-])c1cccc(N)n1

bond: length (Å)
C1-P2: 1.832
P2-C3: 1.856
C3-N4: 1.484
N4=O5: 1.222
N4-O6: 1.225
P2-C7: 1.827
C7:C8: 1.385
C8:C9: 1.397
C9:C10: 1.377
C10:C11: 1.406
C11-N12: 1.378
C11:N13: 1.328
N13:C7: 1.345

angle: value (degrees)
C1-P2-C3: 100.8
C1-P2-C7: 102.4
C3-P2-C7: 98.0
P2-C3-N4: 112.5
C3-N4-O5: 117.7
C3-N4-O6: 117.2
O5-N4-O6: 125.0
P2-C7-C8: 124.3
P2-C7-N13: 112.4
C8-C7-N13: 123.2
C7-C8-C9: 117.8
C8-C9-C10: 119.7
C9-C10-C11: 118.3
C10-C11-N12: 120.8

C[P@@](C[N+](=O)[O-])c1ccccc1

bond: length (Å)
C1-P2: 1.830
P2-C3: 1.863
C3-N4: 1.483
N4=O5: 1.221
N4-O6: 1.227
P2-C7: 1.822
C7:C8: 1.398
C8:C9: 1.390
C9:C10: 1.390
C10:C11: 1.391
C11:C12: 1.390
C12:C7: 1.397

angle: value (degrees)
C1-P2-C3: 101.1
C1-P2-C7: 103.3
C3-P2-C7: 100.4
P2-C3-N4: 114.0
C3-N4-O5: 117.6
C3-N4-O6: 117.3
O5-N4-O6: 125.0
P2-C7-C8: 116.9
P2-C7-C12: 124.2
C8-C7-C12: 118.9
C7-C8-C9: 120.7
C8-C9-C10: 119.9
C9-C10-C11: 119.9
C10-C11-C12: 120.2

C[P@@](C[N+](=O)[O-])c1nn[nH]n1

bond: length (Å)
C1-P2: 1.827
P2-C3: 1.857
C3-N4: 1.485
N4=O5: 1.222
N4-O6: 1.223
P2-C7: 1.814
C7:N8: 1.359
N8:N9: 1.306
N9:N10: 1.318
N10:N11: 1.322
N11:C7: 1.329

angle: value (degrees)
C1-P2-C3: 101.7
C1-P2-C7: 99.6
C3-P2-C7: 97.2
P2-C3-N4: 112.6
C3-N4-O5: 117.5
C3-N4-O6: 117.1
O5-N4-O6: 125.3
P2-C7-N8: 122.0
P2-C7-N11: 125.9
N8-C7-N11: 112.1
C7-N8-N9: 106.4
N8-N9-N10: 105.6
N9-N10-N11: 115.0
N10-N11-C7: 100.9